## Enthalpies of homolysis (calculated, gas phase, 298.15 K, from a machine-learned potential, ±1.9 kJ/mol)

### O=C(O)C1CCNC1

bond	radicals formed	enthalpy of homolysis (kJ/mol)
C-H	O=C(O)[C]1CCNC1 + [H]	378
C-H	O=C(O)C1[CH]NCC1 + [H]	379
C-C	O=[C]O + [CH]1CCNC1	381
C-H	O=C(O)C1C[CH]NC1 + [H]	385
N-H	O=C(O)C1CC[N]C1 + [H]	388
C-H	O=C(O)C1[CH]CNC1 + [H]	409
O-H	[O]C(=O)C1CCNC1 + [H]	457
C-O	O=[C]C1CCNC1 + [OH]	458

### COC(=O)CN=CCN

bond	radicals formed	enthalpy of homolysis (kJ/mol)
C-N	[CH2]C(=O)OC + [N]=CCN	291
C-N	[CH2]C=NCC(=O)OC + [NH2]	316
C-H	COC(=O)CN=C[CH]N + [H]	316
C-C	CO[C]=O + [CH2]N=CCN	336
C-C	[CH]=NCC(=O)OC + [CH2]N	353
C-H	COC(=O)[CH]N=CCN + [H]	359
C-O	[CH3] + NCC=NCC([O])=O	368
C-H	COC(=O)CN=[C]CN + [H]	406
C-H	[CH2]OC(=O)CN=CCN + [H]	417
C-O	C[O] + NCC=NC[C]=O	418
N-H	COC(=O)CN=CC[NH] + [H]	420

### C1=CC1C1CC1

bond	radicals formed	enthalpy of homolysis (kJ/mol)
C-C	[CH]1C=C1 + [CH]1CC1	415
C-H	C1=C[C]1C1CC1 + [H]	416
C-H	C1=CC1[C]1CC1 + [H]	434
C-H	[C]1=CC1C1CC1 + [H]	446
C-H	[CH]1CC1C1C=C1 + [H]	454